Computed bond dissociation enthalpy by substituent (isolated molecules, 298.15 K, machine-learned potential, ±0.5 kcal/mol)

| substituent | molecule | product | bond dissociation enthalpy (kcal/mol) |
| --- | --- | --- | --- |
| carbamoyl | CC(=O)Oc1ccc(C(N)=O)cc1 | CC(=O)Oc1c[c]c(C(N)=O)cc1 + [H] | 111.0 |
| tert-butyl | CC(=O)Oc1ccc(C(C)(C)C)cc1 | CC(=O)Oc1c[c]c(C(C)(C)C)cc1 + [H] | 111.5 |
| methylthio | CSc1ccc(OC(C)=O)cc1 | CSc1[c]cc(OC(C)=O)cc1 + [H] | 111.8 |
| acetyl | CC(=O)Oc1ccc(C(C)=O)cc1 | CC(=O)Oc1c[c]c(C(C)=O)cc1 + [H] | 112.0 |
| vinyl | C=Cc1ccc(OC(C)=O)cc1 | C=Cc1[c]cc(OC(C)=O)cc1 + [H] | 112.4 |
| methoxy | COc1ccc(OC(C)=O)cc1 | COc1[c]cc(OC(C)=O)cc1 + [H] | 112.7 |
| phenyl | CC(=O)Oc1ccc(-c2ccccc2)cc1 | CC(=O)Oc1c[c]c(-c2ccccc2)cc1 + [H] | 112.7 |
| aminomethyl | CC(=O)Oc1ccc(CN)cc1 | CC(=O)Oc1c[c]c(CN)cc1 + [H] | 112.7 |
| ethyl | CCc1ccc(OC(C)=O)cc1 | CCc1[c]cc(OC(C)=O)cc1 + [H] | 112.8 |
| propargyl | C#CCc1ccc(OC(C)=O)cc1 | C#CCc1[c]cc(OC(C)=O)cc1 + [H] | 112.8 |
| benzyl | CC(=O)Oc1ccc(Cc2ccccc2)cc1 | CC(=O)Oc1c[c]c(Cc2ccccc2)cc1 + [H] | 112.8 |
| methylsulfinyl | CC(=O)Oc1ccc(S(C)=O)cc1 | CC(=O)Oc1c[c]c(S(C)=O)cc1 + [H] | 112.9 |
| cyclopropyl | CC(=O)Oc1ccc(C2CC2)cc1 | CC(=O)Oc1c[c]c(C2CC2)cc1 + [H] | 113.0 |
| oxiranyl | CC(=O)Oc1ccc(C2CO2)cc1 | CC(=O)Oc1c[c]c(C2CO2)cc1 + [H] | 113.1 |
| chloromethyl | CC(=O)Oc1ccc(CCl)cc1 | CC(=O)Oc1c[c]c(CCl)cc1 + [H] | 113.4 |
| amino | CC(=O)Oc1ccc(N)cc1 | CC(=O)Oc1c[c]c(N)cc1 + [H] | 113.5 |
| formyl | CC(=O)Oc1ccc(C=O)cc1 | CC(=O)Oc1c[c]c(C=O)cc1 + [H] | 113.5 |
| acetoxy | CC(=O)Oc1ccc(OC(C)=O)cc1 | CC(=O)Oc1[c]cc(OC(C)=O)cc1 + [H] | 113.9 |
| ethynyl | C#Cc1ccc(OC(C)=O)cc1 | C#Cc1[c]cc(OC(C)=O)cc1 + [H] | 114.1 |
| chloro | CC(=O)Oc1ccc(Cl)cc1 | CC(=O)Oc1c[c]c(Cl)cc1 + [H] | 114.7 |

| substituent | molecule | product | bond dissociation enthalpy (kcal/mol) |
| --- | --- | --- | --- |
| ethynyl | C#CCC(O)CNC(C)=O | C#C[CH]C(O)CNC(C)=O + [H] | 90.6 |
| formyl | CC(=O)NCC(O)CC=O | CC(=O)NCC(O)[CH]C=O + [H] | 91.7 |
| azido | CC(=O)NCC(O)CN=[N+]=[N-] | CC(=O)NCC(O)[CH]N=[N+]=[N-] + [H] | 92.6 |
| mercapto | CC(=O)NCC(O)CS | CC(=O)NCC(O)[CH]S + [H] | 93.0 |
| acetyl | CC(=O)CC(O)CNC(C)=O | CC(=O)[CH]C(O)CNC(C)=O + [H] | 93.7 |
| methylthio | CSCC(O)CNC(C)=O | CS[CH]C(O)CNC(C)=O + [H] | 94.2 |
| dimethylamino | CC(=O)NCC(O)CN(C)C | CC(=O)NCC(O)[CH]N(C)C + [H] | 94.5 |
| methoxycarbonyl | COC(=O)CC(O)CNC(C)=O | COC(=O)[CH]C(O)CNC(C)=O + [H] | 96.0 |
| hydroxy | CC(=O)NCC(O)CO | CC(=O)NCC(O)[CH]O + [H] | 96.6 |
| methoxy | COCC(O)CNC(C)=O | CO[CH]C(O)CNC(C)=O + [H] | 96.7 |
| carboxy | CC(=O)NCC(O)CC(=O)O | CC(=O)NCC(O)[CH]C(=O)O + [H] | 97.1 |
| cyclopropyl | CC(=O)NCC(O)CC1CC1 | CC(=O)NCC(O)[CH]C1CC1 + [H] | 97.7 |
| acetoxy | CC(=O)NCC(O)COC(C)=O | CC(=O)NCC(O)[CH]OC(C)=O + [H] | 98.9 |
| tert-butyl | CC(=O)NCC(O)CC(C)(C)C | CC(=O)NCC(O)[CH]C(C)(C)C + [H] | 99.0 |
| chloro | CC(=O)NCC(O)CCl | CC(=O)NCC(O)[CH]Cl + [H] | 99.4 |
| benzyl | CC(=O)NCC(O)CCc1ccccc1 | CC(=O)NCC(O)[CH]Cc1ccccc1 + [H] | 99.5 |
| bromo | CC(=O)NCC(O)CBr | CC(=O)NCC(O)[CH]Br + [H] | 100.5 |
| methylsulfonyl | CC(=O)NCC(O)CS(C)(=O)=O | CC(=O)NCC(O)[CH]S(C)(=O)=O + [H] | 101.5 |
| H | CC(=O)NCC(C)O | [CH2]C(O)CNC(C)=O + [H] | 102.6 |
| trifluoromethyl | CC(=O)NCC(O)CC(F)(F)F | CC(=O)NCC(O)[CH]C(F)(F)F + [H] | 102.8 |

| substituent | molecule | product | bond dissociation enthalpy (kcal/mol) |
| --- | --- | --- | --- |
| cyclopropyl | CSc1cccc(NCC2CC2)c1 | CSc1cc[c]c(NCC2CC2)c1 + [H] | 112.9 |
| H | CNc1cccc(SC)c1 | CNc1[c]ccc(SC)c1 + [H] | 113.0 |
| mercapto | CSc1cccc(NCS)c1 | CSc1cc[c]c(NCS)c1 + [H] | 113.0 |
| benzyl | CSc1cccc(NCCc2ccccc2)c1 | CSc1cc[c]c(NCCc2ccccc2)c1 + [H] | 113.1 |
| isopropyl | CSc1cccc(NCC(C)C)c1 | CSc1cc[c]c(NCC(C)C)c1 + [H] | 113.2 |
| fluoro | CSc1cccc(NCF)c1 | CSc1cc[c]c(NCF)c1 + [H] | 113.3 |
| acetoxy | CSc1cccc(NCOC(C)=O)c1 | CSc1cc[c]c(NCOC(C)=O)c1 + [H] | 113.4 |
| amino | CSc1cccc(NCN)c1 | CSc1cc[c]c(NCN)c1 + [H] | 113.4 |
| methoxycarbonyl | COC(=O)CNc1cccc(SC)c1 | COC(=O)CNc1[c]ccc(SC)c1 + [H] | 113.5 |
| bromo | CSc1cccc(NCBr)c1 | CSc1cc[c]c(NCBr)c1 + [H] | 113.5 |
| ethyl | CCCNc1cccc(SC)c1 | CCCNc1[c]ccc(SC)c1 + [H] | 113.6 |
| formyl | CSc1cccc(NCC=O)c1 | CSc1cc[c]c(NCC=O)c1 + [H] | 113.6 |
| carboxy | CSc1cccc(NCC(=O)O)c1 | CSc1cc[c]c(NCC(=O)O)c1 + [H] | 113.6 |
| tert-butyl | CSc1cccc(NCC(C)(C)C)c1 | CSc1cc[c]c(NCC(C)(C)C)c1 + [H] | 113.7 |
| methoxy | COCNc1cccc(SC)c1 | COCNc1[c]ccc(SC)c1 + [H] | 113.8 |
| phenyl | CSc1cccc(NCc2ccccc2)c1 | CSc1cc[c]c(NCc2ccccc2)c1 + [H] | 113.8 |
| methyl | CCNc1cccc(SC)c1 | CCNc1[c]ccc(SC)c1 + [H] | 113.8 |
| hydroxymethyl | CSc1cccc(NCCO)c1 | CSc1cc[c]c(NCCO)c1 + [H] | 113.8 |
| carbamoyl | CSc1cccc(NCC(N)=O)c1 | CSc1cc[c]c(NCC(N)=O)c1 + [H] | 113.9 |
| dimethylamino | CSc1cccc(NCN(C)C)c1 | CSc1cc[c]c(NCN(C)C)c1 + [H] | 114.0 |